**Arch cut from silver, Ag34, computed**

Root-mean-square spreads of the atoms along three axes (Å): as cut 5.4 × 3.3 × 1.0, relaxed 2.9 × 2.7 × 1.4

Energy released: 13.6 eV, error not measured

---

**Chair cut from lithium fluoride, Li16F16, heated, 1.5 ps at each temperature**

temperature (K),bonds left from before heating,pieces,outcome
300,94%,1,bends but holds
700,94%,1,bends but holds
1100,82%,1,rearranges
1600,45%,1,loses its order
2200,18%,2,loses its order and sheds a piece

Pieces at the end of 2200 K: Li15F15 and LiF

---

**Dog cut from diamond, C37H52, heated, 1.5 ps at each temperature**

{"temperature (K)": "300", "bonds left from before heating": "100%", "pieces": "1", "outcome": "holds its shape"}
{"temperature (K)": "700", "bonds left from before heating": "100%", "pieces": "1", "outcome": "holds its shape"}
{"temperature (K)": "1100", "bonds left from before heating": "100%", "pieces": "1", "outcome": "holds its shape"}
{"temperature (K)": "1600", "bonds left from before heating": "100%", "pieces": "1", "outcome": "holds its shape"}
{"temperature (K)": "2200", "bonds left from before heating": "100%", "pieces": "1", "outcome": "holds its shape"}

---

**Gate cut from copper, Cu32**

Root-mean-square spreads of the atoms along three axes (Å): as cut 6.2 × 2.4 × 1.1, relaxed 2.3 × 2.0 × 1.4

Energy released: 21.5 eV, error not measured

---

**House cut from table salt, Na22Cl22, heated, 1.5 ps at each temperature**

temperature (K): 300, 700, 1100, 1600, 2200
bonds left from before heating: 100%, 97%, 90%, 62%, 42%
pieces: 1, 1, 1, 1, 1
outcome: holds its shape, holds its shape, bends but holds, loses its order, loses its order

---

**Rocket cut from gallium nitride, Ga11N11, heated, 1.5 ps at each temperature**

| temperature (K) | bonds left from before heating | pieces | outcome |
| --- | --- | --- | --- |
| 300 | 100% | 1 | bends but holds |
| 700 | 100% | 1 | bends but holds |
| 1100 | 92% | 1 | bends but holds |
| 1600 | 88% | 1 | bends but holds |
| 2200 | 79% | 1 | rearranges |

Relaxed (Å):
Ga (-2.12, -2.54, -5.94); Ga (-0.91, -0.88, -3.62); Ga (-3.56, 0.60, 0.86); N (-1.30, -1.05, -5.33); N (-0.24, -0.67, -2.03); N (-3.29, 0.09, -0.82); N (-0.00, 1.01, 3.58); N (1.25, 2.11, 8.49); N (-3.30, 1.07, 2.55); Ga (-1.46, -0.12, -0.77); Ga (1.76, 0.81, 4.07); Ga (1.10, 1.41, 10.23); Ga (-1.51, 0.85, 2.53); Ga (1.92, 1.56, 6.95); Ga (0.49, 3.76, 9.17); N (1.31, -0.38, 10.80); N (-0.60, 0.26, 0.90); N (2.77, 1.05, 5.54); N (0.75, 3.11, 10.99); Ga (1.05, 0.19, 1.46); N (2.55, 0.24, 2.42); Ga (4.38, -0.13, 2.16)